**Bond lengths and angles of O=C(c1cccc([N+](=O)[O-])c1)N(O)[C@H]1CC[C@@H]2NCO[C@@H]2C1, computed (isolated molecules, atoms numbered as in the SMILES, hydrogens last)**

bond: length (Å)
O1=C2: 1.230
C2-C3: 1.489
C3:C4: 1.395
C4:C5: 1.391
C5:C6: 1.388
C6:C7: 1.387
C7-N8: 1.471
N8=O9: 1.222
N8-O10: 1.221
C7:C11: 1.383
C2-N12: 1.356
N12-O13: 1.397
N12-C14: 1.457
C14-C15: 1.525
C15-C16: 1.524
C16-C17: 1.526
C17-N18: 1.468
N18-C19: 1.453
C19-O20: 1.437
O20-C21: 1.427
C21-C22: 1.513
C11:C3: 1.392
C22-C14: 1.521
C21-C17: 1.530

angle: value (degrees)
O1-C2-C3: 121.8
O1-C2-N12: 119.9
C3-C2-N12: 118.2
C2-C3-C4: 122.5
C2-C3-C11: 117.3
C4-C3-C11: 120.0
C3-C4-C5: 120.3
C4-C5-C6: 120.3
C5-C6-C7: 118.3
C6-C7-N8: 118.7
C6-C7-C11: 122.7
N8-C7-C11: 118.6
C7-N8-O9: 117.4
C7-N8-O10: 117.6